# Heats of reaction, computed (isolated molecules, 298.15 K, ±3 kJ/mol)

reaction	ΔH (kJ/mol)	Gibbs energy of reaction (kJ/mol)
c1ccc(C2CS2)cc1 + nitric acid, O[N+](=O)[O-] = O=[N+]([O-])c1cccc(C2CS2)c1 + water, O	-127	-121
c1coc(C2CS2)c1 + chlorine, ClCl = ClC1(c2ccco2)CS1 + hydrogen chloride, Cl	-106	-104
C#CCC1CSCS1 + hydrogen, [H][H] = C=CCC1CSCS1	-168	-131